## Computed conformers (gas phase, atoms numbered as in the SMILES, hydrogens last, from a machine-learned potential, ±0.1 kcal/mol)

### O/N=C\c1ccc(C(F)F)[nH]1

conformer: shape | relative energy (kcal/mol)
1: H12-O1-N2-C3 180°; N2-C3-C4-C5 -180°; C6-C7-C8-F9 120°; hydrogen bond N11-H···O1 2.06 Å | 0.00
2: H12-O1-N2-C3 180°; N2-C3-C4-C5 0°; C6-C7-C8-F9 120° | 3.40

### O/N=C/c1ccc(/C=N/C2CC2)c(CNO)c1

1: H18-O1-N2-C3 -180°; N2-C3-C4-C5 1°; C6-C7-C8-N9 162°; C8-N9-C10-C11 144°; C7-C13-C14-N15 79°; hydrogen bond N15-H···N9 2.23 Å | 0.00
2: H18-O1-N2-C3 180°; N2-C3-C4-C5 -180°; C6-C7-C8-N9 1°; C8-N9-C10-C11 146°; C7-C13-C14-N15 -68° | 1.64
3: H18-O1-N2-C3 -180°; N2-C3-C4-C5 175°; C6-C7-C8-N9 -8°; C8-N9-C10-C11 -147°; C7-C13-C14-N15 -169° | 2.81
4: H18-O1-N2-C3 180°; N2-C3-C4-C5 180°; C6-C7-C8-N9 -162°; C8-N9-C10-C11 149°; C7-C13-C14-N15 73° | 3.43

### O/N=C/c1ccc(/C=N\C2CC2)c(CNO)c1

1: H18-O1-N2-C3 179°; N2-C3-C4-C5 -1°; C6-C7-C8-N9 87°; C8-N9-C10-C11 143°; C7-C13-C14-N15 77° | 0.00
2: H18-O1-N2-C3 -180°; N2-C3-C4-C5 -179°; C6-C7-C8-N9 -50°; C8-N9-C10-C11 137°; C7-C13-C14-N15 78° | 0.33
3: H18-O1-N2-C3 -180°; N2-C3-C4-C5 1°; C6-C7-C8-N9 -54°; C8-N9-C10-C11 137°; C7-C13-C14-N15 110° | 0.57
4: H18-O1-N2-C3 -180°; N2-C3-C4-C5 0°; C6-C7-C8-N9 47°; C8-N9-C10-C11 157°; C7-C13-C14-N15 67° | 1.13